Conformers of O=C(/C=C(\O)c1cccs1)CBr (computed, gas phase, atoms numbered as in the SMILES, hydrogens last, machine-learned potential, ±0.004 eV):

conformer	shape	energy above the lowest (eV)
1	O1-C2-C3-C4 1°; C3-C4-O5-H14 0°; C3-C4-C6-C7 178°; O1-C2-C11-Br12 -123°; hydrogen bond O5-H···O1 1.65 Å	0.000
2	O1-C2-C3-C4 0°; C3-C4-O5-H14 0°; C3-C4-C6-C7 6°; O1-C2-C11-Br12 121°; hydrogen bond O5-H···O1 1.64 Å	0.011